## Electron affinities of radicals (calculated, isolated molecules, 298.15 K, ±2 kJ/mol)

radical: anion, electron affinity (kJ/mol)
CO[CH]S(=O)(=O)NCOC(C)=O: CO[CH-]S(=O)(=O)NCOC(C)=O, 188
CO[CH]S(=O)(=O)NCO: CO[CH-]S(=O)(=O)NCO, 194
[CH2]C(=O)OCNS(=O)(=O)COC: [CH2-]C(=O)OCNS(=O)(=O)COC, 225
COCS(=O)(=O)[N]CO: COCS(=O)(=O)[N-]CO, 334
COCS(=O)(=O)[N]COC(C)=O: COCS(=O)(=O)[N-]COC(C)=O, 349